Calculated proton affinities of COC(=O)CNc1cccc(N)c1 (isolated molecules, 298.15 K, machine-learned potential, ±2 kJ/mol)

ion formed,atom,proton affinity (kJ/mol)
COC(=O)C[NH2+]c1cccc(N)c1,N,932.8
COC(=O)CNc1cccc([NH3+])c1,N,905.0
COC(=[OH+])CNc1cccc(N)c1,O,876.4